Conformers (computed, gas phase, atoms numbered as in the SMILES, hydrogens last, ±0.4 kJ/mol):

**O=C(NCCO)OCO**

conformer  shape                                                                                                                     energy above the lowest (kJ/mol)
1          O1-C2-N3-C4 -13°; C2-N3-C4-C5 -93°; N3-C4-C5-O6 -62°; C4-C5-O6-H15 171°; O1-C2-O7-C8 -3°; hydrogen bond O9-H···O1 2.16 Å  0.00
2          O1-C2-N3-C4 9°; C2-N3-C4-C5 91°; N3-C4-C5-O6 62°; C4-C5-O6-H15 -172°; O1-C2-O7-C8 -1°; hydrogen bond O9-H···O1 2.16 Å     0.47
3          O1-C2-N3-C4 -169°; C2-N3-C4-C5 84°; N3-C4-C5-O6 63°; C4-C5-O6-H15 -168°; O1-C2-O7-C8 0°; hydrogen bond O9-H···O1 2.16 Å   7.27
4          O1-C2-N3-C4 170°; C2-N3-C4-C5 168°; N3-C4-C5-O6 55°; C4-C5-O6-H15 71°; O1-C2-O7-C8 -1°; hydrogen bond O9-H···O1 2.16 Å    8.44

**CS(=O)(=O)c1c2ccccc2nc2nncnc12**

conformer  shape              energy above the lowest (kJ/mol)
1          C1-S2-C5-C6 -122°  0.00
2          C1-S2-C5-C6 180°   1.86

**C=CCCC(=C=O)COC**

conformer  shape                                                                                       energy above the lowest (kJ/mol)
1          C1-C2-C3-C4 123°; C2-C3-C4-C5 -66°; C3-C4-C5-C6 106°; C4-C5-C8-O9 76°; C5-C8-O9-C10 75°     0.00
2          C1-C2-C3-C4 121°; C2-C3-C4-C5 -66°; C3-C4-C5-C6 -14°; C4-C5-C8-O9 -63°; C5-C8-O9-C10 -68°   0.64
3          C1-C2-C3-C4 -123°; C2-C3-C4-C5 61°; C3-C4-C5-C6 -122°; C4-C5-C8-O9 58°; C5-C8-O9-C10 68°    1.17
4          C1-C2-C3-C4 117°; C2-C3-C4-C5 -179°; C3-C4-C5-C6 -110°; C4-C5-C8-O9 63°; C5-C8-O9-C10 69°   2.85
5          C1-C2-C3-C4 -124°; C2-C3-C4-C5 60°; C3-C4-C5-C6 -126°; C4-C5-C8-O9 60°; C5-C8-O9-C10 -176°  4.99

**c1ccc(CN[C@@H]2CCCCC[C@@H]3CCN[C@H]32)cc1**

conformer  shape                                                                                  energy above the lowest (kJ/mol)
1          C3-C4-C5-N6 115°; C4-C5-N6-C7 -60°; C5-N6-C7-C8 -82°; hydrogen bond N6-H···N16 2.22 Å  0.00
2          C3-C4-C5-N6 37°; C4-C5-N6-C7 90°; C5-N6-C7-C8 -76°; hydrogen bond N6-H···N16 2.27 Å    0.48
3          C3-C4-C5-N6 -31°; C4-C5-N6-C7 179°; C5-N6-C7-C8 -79°; hydrogen bond N6-H···N16 2.24 Å  4.28
4          C3-C4-C5-N6 -65°; C4-C5-N6-C7 -56°; C5-N6-C7-C8 -81°; hydrogen bond N6-H···N16 2.24 Å  5.03
5          C3-C4-C5-N6 -60°; C4-C5-N6-C7 -171°; C5-N6-C7-C8 -64°                                  5.32